Computed proton affinities of C=CC(O)C(=O)OCS (isolated molecules, 298.15 K, ±0.5 kcal/mol)

| ion formed | atom | proton affinity (kcal/mol) |
| --- | --- | --- |
| C=CC(O)C(=[OH+])OCS | O | 200.1 |
| C=CC([OH2+])C(=O)OCS | O | 190.9 |
| C=CC(O)C(=O)OC[SH2+] | S | 181.8 |
| C=CC(O)C(=O)[OH+]CS | O | 181.4 |